Geometry and vibrations, calculated (gas phase, Å, at the energy minimum)

C(=C/[C@H]1ON[C@H]2CCS[C@H]12)/c1cnc2nc3c(cc2c1)CCCC3, C19H21N3OS

45
C(=C/[C@H]1ON[C@H]2CCS[C@H]12)/c1cnc2nc3c(cc2c1)CCCC3 C19H21N3OS
C -2.5806 1.2202 0.7181
C -2.8685 2.0597 -0.2857
C -2.1620 2.1113 -1.5939
O -2.9719 1.3784 -2.5829
N -2.9902 2.0983 -3.8588
C -1.9090 3.0475 -3.6825
C -1.8178 4.3335 -4.4682
C -0.6850 5.1018 -3.7604
S -0.6640 4.5939 -1.9765
C -2.0437 3.4709 -2.2344
C -1.5705 0.1536 0.7090
C -1.3467 -0.6641 -0.4379
N -0.4569 -1.6246 -0.5136
C 0.3061 -1.8708 0.5854
N 1.2326 -2.8503 0.4597
C 1.9858 -3.1486 1.4984
C 1.8743 -2.5042 2.7677
C 0.9469 -1.5036 2.8899
C 0.1345 -1.1526 1.7922
C -0.8333 -0.1286 1.8331
C 2.7228 -2.9268 3.9425
C 3.9620 -3.7090 3.5291
C 3.5721 -4.8146 2.5581
C 3.0323 -4.2095 1.2696
H -3.1344 1.3322 1.6434
H -3.6713 2.7751 -0.1497
H -1.1790 1.6390 -1.5360
H -3.8686 2.6145 -3.8181
H -0.9714 2.4947 -3.7899
H -1.5831 4.1827 -5.5201
H -2.7571 4.8850 -4.3958
H -0.8192 6.1781 -3.8210
H 0.2824 4.8462 -4.1865
H -2.9890 4.0075 -2.1062
H -1.9630 -0.5120 -1.3178
H 0.8293 -0.9743 3.8294
H -0.9762 0.4367 2.7469
H 2.9930 -2.0448 4.5250
H 2.1138 -3.5572 4.5972
H 4.6791 -3.0405 3.0449
H 4.4492 -4.1179 4.4143
H 4.4249 -5.4552 2.3347
H 2.8091 -5.4470 3.0206
H 3.8540 -3.7417 0.7191
H 2.6085 -4.9627 0.6077

Frequencies (harmonic, cm-1): 14, 33, 34, 54, 81, 90, 105, 123, 126, 172, 201, 228, 256, 265, 269, 313, 335, 353, 366, 416, 422, 434, 457, 464, 478, 490, 500, 516, 550, 557, 605, 614, 641, 662, 683, 697, 727, 733, 756, 778, 820, 829, 835, 839, 844, 888, 896, 898, 911, 924, 947, 948, 967, 976, 983, 990, 996, 1007, 1017, 1069, 1087, 1090, 1105, 1112, 1152, 1156, 1158, 1175, 1177, 1183, 1194, 1205, 1220, 1239, 1248, 1264, 1266, 1274, 1278, 1291, 1296, 1313, 1318, 1343, 1347, 1357, 1371, 1377, 1386, 1389, 1391, 1395, 1396, 1444, 1447, 1454, 1473, 1481, 1494, 1496, 1497, 1502, 1507, 1509, 1585, 1648, 1661, 1695, 3017, 3018, 3023, 3028, 3033, 3038, 3052, 3057, 3074, 3079, 3088, 3090, 3104, 3116, 3138, 3146, 3153, 3155, 3162, 3167, 3411
Zero-point energy: 234.1 kcal/mol
Entropy at 298.15 K (vibrations below 60 cm^-1 counted as 60): 607.3 J/(mol K)
Rotational constants (GHz): 0.560, 0.080, 0.080

C#CCCBO, C4H7BO

13
C#CCCBO C4H7BO
C -1.4298 -0.6138 1.8955
C -1.1707 0.0398 0.9149
C -0.8098 0.8003 -0.2829
C 0.6989 0.7906 -0.5689
B 1.3946 -0.6133 -0.7641
O 0.8749 -1.7785 -0.3247
H -1.6678 -1.1726 2.7664
H -1.1695 1.8222 -0.1619
H -1.3503 0.3788 -1.1323
H 0.8932 1.4056 -1.4504
H 1.2269 1.2955 0.2485
H 2.4509 -0.6896 -1.3152
H 0.0585 -1.6649 0.1752

Frequencies (harmonic, cm-1): 89, 135, 181, 234, 341, 458, 512, 647, 659, 672, 767, 815, 878, 910, 997, 1050, 1080, 1172, 1214, 1250, 1331, 1358, 1407, 1451, 1490, 2168, 2614, 3015, 3045, 3071, 3087, 3460, 3760
Zero-point energy: 64.8 kcal/mol
Entropy at 298.15 K (vibrations below 60 cm^-1 counted as 60): 341.0 J/(mol K)
Rotational constants (GHz): 5.201, 2.896, 2.013

CC(C)(C)C/C=C/CN, C8H17N

26
CC(C)(C)C/C=C/CN C8H17N
C 1.0713 -2.0789 0.2099
C 1.1701 -0.8344 -0.6692
C 2.4967 -0.8596 -1.4238
C 0.0197 -0.8204 -1.6716
C 1.1378 0.4423 0.1934
C -0.1040 0.6265 1.0081
C -0.9810 1.6157 0.8327
C -2.2229 1.7879 1.6467
N -3.3943 1.7864 0.7675
H 0.1151 -2.1260 0.7311
H 1.1624 -2.9803 -0.3976
H 1.8681 -2.0936 0.9558
H 2.5967 0.0195 -2.0622
H 2.5651 -1.7461 -2.0559
H 3.3390 -0.8721 -0.7303
H 0.0665 0.0681 -2.3037
H -0.9447 -0.8188 -1.1643
H 0.0654 -1.6986 -2.3172
H 2.0059 0.4170 0.8603
H 1.2651 1.3076 -0.4624
H -0.2933 -0.0960 1.7971
H -0.8229 2.3455 0.0446
H -2.1987 2.7566 2.1497
H -2.2501 1.0174 2.4256
H -3.4961 0.8771 0.3358
H -4.2368 1.9574 1.3000

Frequencies (harmonic, cm-1): 32, 56, 122, 126, 203, 234, 265, 269, 278, 302, 319, 340, 384, 408, 459, 469, 550, 744, 821, 859, 884, 932, 939, 952, 952, 960, 1000, 1035, 1042, 1058, 1112, 1141, 1168, 1209, 1236, 1280, 1286, 1315, 1329, 1339, 1372, 1401, 1402, 1426, 1428, 1479, 1485, 1490, 1493, 1510, 1512, 1514, 1523, 1655, 1724, 2990, 3009, 3022, 3023, 3028, 3057, 3060, 3096, 3098, 3100, 3103, 3106, 3111, 3132, 3145, 3499, 3589
Zero-point energy: 150.1 kcal/mol
Entropy at 298.15 K (vibrations below 60 cm^-1 counted as 60): 435.7 J/(mol K)
Rotational constants (GHz): 3.256, 0.679, 0.659

CC(C)(C)C/C=C\CN, C8H17N

26
CC(C)(C)C/C=C\CN C8H17N
C -0.5804 -0.3744 -1.3822
C 0.8883 -0.2345 -0.9911
C 1.5360 -1.6157 -0.9347
C 1.6095 0.6176 -2.0317
C 1.0077 0.4760 0.3729
C 0.3920 -0.2655 1.5210
C -0.7498 0.0319 2.1508
C -1.6980 1.1498 1.8289
N -3.0262 0.7014 1.3968
H -1.1163 -0.9964 -0.6646
H -0.6716 -0.8376 -2.3657
H -1.0686 0.6015 -1.4231
H 2.5804 -1.5436 -0.6255
H 1.0173 -2.2703 -0.2344
H 1.5082 -2.0888 -1.9173
H 1.5571 0.1521 -3.0169
H 1.1603 1.6096 -2.1023
H 2.6620 0.7404 -1.7710
H 2.0716 0.6208 0.5827
H 0.5715 1.4714 0.2776
H 0.9366 -1.1377 1.8663
H -1.0623 -0.6145 2.9660
H -1.2946 1.7907 1.0482
H -1.8390 1.7791 2.7090
H -3.4635 0.1613 2.1328
H -2.9283 0.0753 0.6074

Frequencies (harmonic, cm-1): 46, 55, 89, 172, 217, 236, 264, 279, 286, 305, 337, 349, 399, 413, 436, 556, 572, 716, 784, 855, 895, 918, 936, 950, 953, 961, 988, 1010, 1042, 1057, 1083, 1100, 1160, 1224, 1239, 1281, 1287, 1323, 1341, 1362, 1390, 1400, 1402, 1427, 1445, 1485, 1486, 1492, 1494, 1501, 1512, 1516, 1525, 1662, 1704, 3020, 3021, 3023, 3028, 3052, 3078, 3095, 3097, 3099, 3102, 3104, 3109, 3112, 3127, 3153, 3493, 3577
Zero-point energy: 150.4 kcal/mol
Entropy at 298.15 K (vibrations below 60 cm^-1 counted as 60): 432.5 J/(mol K)
Rotational constants (GHz): 2.671, 0.870, 0.799

CS[C@H]1[C@@H]2[C@@H](C=O)[C@H]12, C6H8OS

16
CS[C@H]1[C@@H]2[C@@H](C=O)[C@H]12 C6H8OS
C 0.7891 -2.9211 0.4281
S 1.1682 -1.7285 -0.8693
C 0.7908 -0.2397 0.0220
C 0.3990 0.9420 -0.7990
C -0.3294 1.7092 0.2682
C -1.3574 2.6588 -0.2212
O -1.6434 3.6925 0.3304
C -0.6231 0.2573 0.0149
H 1.4234 -2.7569 1.2961
H -0.2582 -2.8626 0.7136
H 0.9963 -3.9072 0.0203
H 1.3952 -0.0761 0.9110
H 0.4604 1.1097 -1.8593
H 0.1880 2.0124 1.1728
H -1.8665 2.3484 -1.1545
H -1.5325 -0.2383 -0.2741

Frequencies (harmonic, cm-1): 59, 90, 112, 164, 176, 269, 322, 361, 407, 522, 670, 738, 825, 843, 873, 919, 979, 992, 1005, 1057, 1072, 1086, 1124, 1136, 1146, 1220, 1290, 1341, 1347, 1361, 1436, 1476, 1491, 1784, 2908, 3048, 3088, 3130, 3138, 3150, 3251, 3262
Zero-point energy: 78.1 kcal/mol
Entropy at 298.15 K (vibrations below 60 cm^-1 counted as 60): 390.2 J/(mol K)
Rotational constants (GHz): 7.558, 0.701, 0.675